Calculated forces (meV/Å, ±9) and positions (Å), a distorted molecule. Atoms in the order of the SMILES, hydrogens last

C/N=C/N(C)C:

Energy above the relaxed shape: 3833 meV

16
forces, positions
C -4685 4510 -844 -1.090 1.386 -1.986
N -862 -1828 2869 -0.101 0.698 -1.304
C 2712 539 -3586 -0.565 0.121 -0.188
N -1420 2604 575 0.285 -0.743 0.479
C -7686 -16140 -5575 1.715 -0.590 0.152
C 8944 -2075 2778 -0.071 -0.767 1.869
H 1775 129 -766 -2.134 1.379 -1.407
H 1464 -357 811 -1.498 1.093 -3.001
H 67 -3111 425 -0.914 2.610 -2.128
H -135 120 -123 -1.582 0.185 0.185
H 610 1993 2733 1.714 -0.995 -1.002
H -53 2297 -750 2.079 -1.621 0.652
H 6757 10121 3653 2.239 0.064 0.433
H -5027 366 517 -0.979 -0.742 2.237
H -1017 2312 -926 0.376 -1.816 2.313
H -1443 -1481 -1791 0.564 0.026 2.559